## Computed heats of reaction (gas phase, 298.15 K, ±0.5 kcal/mol)

reaction	heat of reaction (kcal/mol)
CSC1CCN1 + hydrogen peroxide, OO → CS(=O)C1CCN1 + water, O	-51.8
CSC1CCN1 + chlorine, ClCl → ClCSC1CCN1 + hydrogen chloride, Cl	-27.1
CSC1CCN1 + chlorine, ClCl → CSC1CC(Cl)N1 + hydrogen chloride, Cl	-34.5
C[Si](C)(C)C1CCN1 + chlorine, ClCl → C[Si](C)(C)C1CC(Cl)N1 + hydrogen chloride, Cl	-35.8
C[Si](C)(C)C1CCN1 + chlorine, ClCl → C[Si](C)(C)C1NCC1Cl + hydrogen chloride, Cl	-31.6
ClC1CCN1 + chlorine, ClCl → ClC1(Cl)CCN1 + hydrogen chloride, Cl	-29.5
ClC1CCN1 + water, O → OC1CCN1 + hydrogen chloride, Cl	1.3
ClC1CCN1 → C1=CNC1 + hydrogen chloride, Cl	22.5
ClC1CCN1 + chlorine, ClCl → ClC1CC(Cl)N1 + hydrogen chloride, Cl	-32.3
FC(F)(F)C1CCN1 + chlorine, ClCl → FC(F)(F)C1(Cl)CCN1 + hydrogen chloride, Cl	-31.0
FC(F)(F)C1CCN1 + methane, C → CC1CCN1 + fluoroform, FC(F)F	7.7
FC(F)(F)C1CCN1 + chlorine, ClCl → FC(F)(F)C1NCC1Cl + hydrogen chloride, Cl	-28.7